Enthalpies of homolysis, computed (isolated molecules, 298.15 K, some bonds left out, machine-learned potential, ±0.03 eV):

**CC(=O)OC(N)C(=O)NCc1ccccc1**

{"bond": "C-H", "radicals_formed": "CC(=O)OC(N)C(=O)NCc1c[c]ccc1 + [H]", "enthalpy_of_homolysis_ev": 4.886}
{"bond": "C-H", "radicals_formed": "CC(=O)OC(N)C(=O)NCc1cc[c]cc1 + [H]", "enthalpy_of_homolysis_ev": 4.867}
{"bond": "C-H", "radicals_formed": "CC(=O)OC(N)C(=O)NCc1[c]cccc1 + [H]", "enthalpy_of_homolysis_ev": 4.810}
{"bond": "N-H", "radicals_formed": "CC(=O)OC(N)C(=O)[N]Cc1ccccc1 + [H]", "enthalpy_of_homolysis_ev": 4.778}
{"bond": "N-H", "radicals_formed": "CC(=O)OC([NH])C(=O)NCc1ccccc1 + [H]", "enthalpy_of_homolysis_ev": 4.477}
{"bond": "C-N", "radicals_formed": "CC(=O)OC(N)[C]=O + [NH]Cc1ccccc1", "enthalpy_of_homolysis_ev": 4.381}
{"bond": "C-H", "radicals_formed": "[CH2]C(=O)OC(N)C(=O)NCc1ccccc1 + [H]", "enthalpy_of_homolysis_ev": 4.284}
{"bond": "C-O", "radicals_formed": "C[C]=O + NC([O])C(=O)NCc1ccccc1", "enthalpy_of_homolysis_ev": 4.259}
{"bond": "C-C", "radicals_formed": "[CH2]NC(=O)C(N)OC(C)=O + [c]1ccccc1", "enthalpy_of_homolysis_ev": 4.116}
{"bond": "C-C", "radicals_formed": "[CH3] + NC(O[C]=O)C(=O)NCc1ccccc1", "enthalpy_of_homolysis_ev": 4.084}
{"bond": "C-H", "radicals_formed": "CC(=O)O[C](N)C(=O)NCc1ccccc1 + [H]", "enthalpy_of_homolysis_ev": 4.027}
{"bond": "C-N", "radicals_formed": "CC(=O)OC(N)C([NH])=O + [CH2]c1ccccc1", "enthalpy_of_homolysis_ev": 3.759}
{"bond": "C-N", "radicals_formed": "CC(=O)O[CH]C(=O)NCc1ccccc1 + [NH2]", "enthalpy_of_homolysis_ev": 3.701}
{"bond": "C-C", "radicals_formed": "CC(=O)O[CH]N + O=[C]NCc1ccccc1", "enthalpy_of_homolysis_ev": 3.692}
{"bond": "C-H", "radicals_formed": "CC(=O)OC(N)C(=O)N[CH]c1ccccc1 + [H]", "enthalpy_of_homolysis_ev": 3.535}
{"bond": "C-O", "radicals_formed": "CC([O])=O + N[CH]C(=O)NCc1ccccc1", "enthalpy_of_homolysis_ev": 3.463}

**COP(=O)(CC(=O)CC(C)(C)C)OC**

{"bond": "O-P", "radicals_formed": "C[O] + CO[P](=O)CC(=O)CC(C)(C)C", "enthalpy_of_homolysis_ev": 4.790}
{"bond": "C-H", "radicals_formed": "[CH2]C(C)(C)CC(=O)CP(=O)(OC)OC + [H]", "enthalpy_of_homolysis_ev": 4.442}
{"bond": "C-H", "radicals_formed": "[CH2]OP(=O)(CC(=O)CC(C)(C)C)OC + [H]", "enthalpy_of_homolysis_ev": 4.368}
{"bond": "C-H", "radicals_formed": "COP(=O)([CH]C(=O)CC(C)(C)C)OC + [H]", "enthalpy_of_homolysis_ev": 4.288}
{"bond": "C-H", "radicals_formed": "COP(=O)(CC(=O)[CH]C(C)(C)C)OC + [H]", "enthalpy_of_homolysis_ev": 4.017}
{"bond": "C-O", "radicals_formed": "[CH3] + COP([O])(=O)CC(=O)CC(C)(C)C", "enthalpy_of_homolysis_ev": 4.014}
{"bond": "C-P", "radicals_formed": "CO[P](=O)OC + [CH2]C(=O)CC(C)(C)C", "enthalpy_of_homolysis_ev": 3.788}
{"bond": "C-C", "radicals_formed": "COP(=O)(CC(=O)C[C](C)C)OC + [CH3]", "enthalpy_of_homolysis_ev": 3.777}
{"bond": "C-C", "radicals_formed": "COP(=O)(C[C]=O)OC + [CH2]C(C)(C)C", "enthalpy_of_homolysis_ev": 3.776}
{"bond": "C-C", "radicals_formed": "[CH2]P(=O)(OC)OC + CC(C)(C)C[C]=O", "enthalpy_of_homolysis_ev": 3.664}
{"bond": "C-C", "radicals_formed": "[CH2]C(=O)CP(=O)(OC)OC + C[C](C)C", "enthalpy_of_homolysis_ev": 3.530}

**O=C(C=CO)CS**

{"bond": "C-O", "radicals_formed": "[CH]=CC(=O)CS + [OH]", "enthalpy_of_homolysis_ev": 5.179}
{"bond": "C-H", "radicals_formed": "O=C([C]=CO)CS + [H]", "enthalpy_of_homolysis_ev": 5.057}
{"bond": "C-C", "radicals_formed": "O=[C]CS + [CH]=CO", "enthalpy_of_homolysis_ev": 4.663}
{"bond": "O-H", "radicals_formed": "[O]C=CC(=O)CS + [H]", "enthalpy_of_homolysis_ev": 4.084}
{"bond": "S-H", "radicals_formed": "O=C(C=CO)C[S] + [H]", "enthalpy_of_homolysis_ev": 3.801}
{"bond": "C-C", "radicals_formed": "O=[C]C=CO + [CH2]S", "enthalpy_of_homolysis_ev": 3.507}
{"bond": "C-H", "radicals_formed": "O=C([CH]S)C=CO + [H]", "enthalpy_of_homolysis_ev": 3.493}
{"bond": "C-S", "radicals_formed": "[CH2]C(=O)C=CO + [SH]", "enthalpy_of_homolysis_ev": 2.931}

**COc1ccc(S(C)(=O)=O)cc1S(N)(=O)=O**

{"bond": "C-H", "radicals_formed": "COc1ccc(S(C)(=O)=O)[c]c1S(N)(=O)=O + [H]", "enthalpy_of_homolysis_ev": 5.042}
{"bond": "C-H", "radicals_formed": "COc1c[c]c(S(C)(=O)=O)cc1S(N)(=O)=O + [H]", "enthalpy_of_homolysis_ev": 4.980}
{"bond": "C-H", "radicals_formed": "COc1[c]cc(S(C)(=O)=O)cc1S(N)(=O)=O + [H]", "enthalpy_of_homolysis_ev": 4.907}
{"bond": "N-H", "radicals_formed": "COc1ccc(S(C)(=O)=O)cc1S([NH])(=O)=O + [H]", "enthalpy_of_homolysis_ev": 4.643}
{"bond": "C-H", "radicals_formed": "[CH2]S(=O)(=O)c1ccc(OC)c(S(N)(=O)=O)c1 + [H]", "enthalpy_of_homolysis_ev": 4.523}
{"bond": "C-O", "radicals_formed": "C[O] + CS(=O)(=O)c1cc[c]c(S(N)(=O)=O)c1", "enthalpy_of_homolysis_ev": 4.499}
{"bond": "C-H", "radicals_formed": "[CH2]Oc1ccc(S(C)(=O)=O)cc1S(N)(=O)=O + [H]", "enthalpy_of_homolysis_ev": 4.286}
{"bond": "C-S", "radicals_formed": "COc1cc[c]cc1S(N)(=O)=O + C[S](=O)=O", "enthalpy_of_homolysis_ev": 3.608}
{"bond": "C-S", "radicals_formed": "COc1[c]cc(S(C)(=O)=O)cc1 + N[S](=O)=O", "enthalpy_of_homolysis_ev": 3.575}
{"bond": "N-S", "radicals_formed": "COc1ccc(S(C)(=O)=O)cc1[S](=O)=O + [NH2]", "enthalpy_of_homolysis_ev": 3.404}
{"bond": "C-S", "radicals_formed": "COc1ccc([S](=O)=O)cc1S(N)(=O)=O + [CH3]", "enthalpy_of_homolysis_ev": 3.136}
{"bond": "C-O", "radicals_formed": "[CH3] + CS(=O)(=O)c1ccc([O])c(S(N)(=O)=O)c1", "enthalpy_of_homolysis_ev": 2.971}